Reaction energies, calculated (gas phase, 298.15 K, ±0.6 kcal/mol)

reaction: type; reaction enthalpy (kcal/mol)
- CCCNC(=O)NCBr + O -> CCCNC(=O)O + NCBr: hydrolysis of the C(=O)-N bond; 0.4
- CCCNC(=O)NCBr + ClCl -> CCCNC(=O)NC(Cl)Br + Cl: chlorination of a saturated carbon; -24.8